Conformers of C=C[C@@H](OC/C=C/[C@@H]1CO1)[N+](=O)[O-], computed (isolated molecules, atoms numbered as in the SMILES, hydrogens last, ±0.1 kcal/mol):

{"conformer": "1", "shape": "C1-C2-C3-O4 3°; C2-C3-O4-C5 -157°; C3-O4-C5-C6 -67°; O4-C5-C6-C7 110°; C6-C7-C8-C9 65°", "energy_above_the_lowest_kcal_per_mol": 0.00}
{"conformer": "2", "shape": "C1-C2-C3-O4 139°; C2-C3-O4-C5 -162°; C3-O4-C5-C6 -70°; O4-C5-C6-C7 112°; C6-C7-C8-C9 64°", "energy_above_the_lowest_kcal_per_mol": 0.16}
{"conformer": "3", "shape": "C1-C2-C3-O4 5°; C2-C3-O4-C5 -168°; C3-O4-C5-C6 66°; O4-C5-C6-C7 -121°; C6-C7-C8-C9 69°", "energy_above_the_lowest_kcal_per_mol": 0.39}
{"conformer": "4", "shape": "C1-C2-C3-O4 136°; C2-C3-O4-C5 -177°; C3-O4-C5-C6 62°; O4-C5-C6-C7 -116°; C6-C7-C8-C9 68°", "energy_above_the_lowest_kcal_per_mol": 0.64}